Conformers, computed (isolated molecules, atoms numbered as in the SMILES, hydrogens last, machine-learned potential, ±0.4 kJ/mol):

C[P@@](CCSc1oc(CO)nc1B(O)O)c1ccnnn1:

conformer	shape	energy above the lowest (kJ/mol)
1	C1-P2-C3-C4 -144°; P2-C3-C4-S5 -53°; C3-C4-S5-C6 -41°; C4-S5-C6-O7 -52°; O7-C8-C9-O10 68°; hydrogen bond O10-H···N20 2.07 Å	0.0
2	C1-P2-C3-C4 169°; P2-C3-C4-S5 -168°; C3-C4-S5-C6 67°; C4-S5-C6-O7 66°; O7-C8-C9-O10 85°	19.3
3	C1-P2-C3-C4 -177°; P2-C3-C4-S5 68°; C3-C4-S5-C6 70°; C4-S5-C6-O7 81°; O7-C8-C9-O10 -82°	25.0
4	C1-P2-C3-C4 170°; P2-C3-C4-S5 175°; C3-C4-S5-C6 -70°; C4-S5-C6-O7 81°; O7-C8-C9-O10 -78°	29.0
5	C1-P2-C3-C4 179°; P2-C3-C4-S5 177°; C3-C4-S5-C6 166°; C4-S5-C6-O7 119°; O7-C8-C9-O10 65°	35.7

C[P@@](CCl)N(C(=O)O)N(C(=O)O)c1nsc(C(F)(F)F)n1:

conformer	shape	energy above the lowest (kJ/mol)
1	C1-P2-C3-Cl4 -73°; C1-P2-N5-C6 -52°; P2-N5-C6-O7 -177°; N5-C6-O8-H27 179°; P2-N5-N9-C10 85°; hydrogen bond O12-H···N21 1.76 Å	0.0
2	C1-P2-C3-Cl4 -175°; C1-P2-N5-C6 135°; P2-N5-C6-O7 -177°; N5-C6-O8-H27 180°; P2-N5-N9-C10 96°; hydrogen bond O12-H···N21 1.75 Å	7.2
3	C1-P2-C3-Cl4 -175°; C1-P2-N5-C6 -45°; P2-N5-C6-O7 -9°; N5-C6-O8-H27 177°; P2-N5-N9-C10 106°; hydrogen bond O12-H···N14 1.75 Å	8.7
4	C1-P2-C3-Cl4 34°; C1-P2-N5-C6 136°; P2-N5-C6-O7 -2°; N5-C6-O8-H27 -179°; P2-N5-N9-C10 -96°; hydrogen bond O12-H···N21 1.76 Å	8.9
5	C1-P2-C3-Cl4 -74°; C1-P2-N5-C6 -50°; P2-N5-C6-O7 -1°; N5-C6-O8-H27 179°; P2-N5-N9-C10 89°	11.7

C[P@@](CCl)N1C[C@@H](C(=O)O)[C@@H]2NCC[C@@]2(NC(=O)C/C=N\O)C1:

conformer	shape	energy above the lowest (kJ/mol)
1	C1-P2-C3-Cl4 52°; C1-P2-N5-C6 -38°; C6-C7-C8-O9 118°; C7-C8-O10-H32 180°; C14-C15-N16-C17 67°; P2 on N5 equatorial; C8 on C7 equatorial; N12 on C11 equatorial; C14 on C15 equatorial; N16 on C15 axial; hydrogen bond N16-H···O22 2.06 Å	0.0
2	C1-P2-C3-Cl4 48°; C1-P2-N5-C6 148°; C6-C7-C8-O9 114°; C7-C8-O10-H32 179°; C14-C15-N16-C17 66°; P2 on N5 equatorial; C8 on C7 equatorial; N12 on C11 equatorial; C14 on C15 equatorial; N16 on C15 axial; hydrogen bond N16-H···O22 2.06 Å	3.2
3	C1-P2-C3-Cl4 168°; C1-P2-N5-C6 149°; C6-C7-C8-O9 116°; C7-C8-O10-H32 179°; C14-C15-N16-C17 71°; P2 on N5 equatorial; C8 on C7 equatorial; N12 on C11 equatorial; C14 on C15 equatorial; N16 on C15 axial	5.6
4	C1-P2-C3-Cl4 168°; C1-P2-N5-C6 148°; C6-C7-C8-O9 -78°; C7-C8-O10-H32 -177°; C14-C15-N16-C17 71°; P2 on N5 equatorial; C8 on C7 equatorial; N12 on C11 equatorial; C14 on C15 equatorial; N16 on C15 axial; hydrogen bond N16-H···O22 2.11 Å	6.0
5	C1-P2-C3-Cl4 47°; C1-P2-N5-C6 151°; C6-C7-C8-O9 115°; C7-C8-O10-H32 180°; C14-C15-N16-C17 68°; P2 on N5 equatorial; C8 on C7 equatorial; N12 on C11 equatorial; C14 on C15 equatorial; N16 on C15 axial	10.1